Calculated positions (Å), a relaxed molecule. Atoms in the order of the SMILES, hydrogens last

# O=C1OC[C@@H](OC(F)(F)F)[C@H]1CCl

atom x y z
O1 0.080 1.097 2.911
C2 0.206 1.081 1.725
O3 1.315 1.525 1.088
C4 1.171 1.369 -0.332
C5 0.072 0.333 -0.523
O6 0.608 -0.994 -0.380
C7 0.921 -1.615 -1.529
F8 1.453 -2.782 -1.234
F9 1.801 -0.917 -2.259
F10 -0.144 -1.814 -2.306
C11 -0.802 0.601 0.689
C12 -1.659 -0.531 1.196
Cl13 -2.899 -0.949 -0.015
H14 0.881 2.324 -0.769
H15 2.126 1.050 -0.734
H16 -0.453 0.422 -1.469
H17 -1.436 1.461 0.455
H18 -2.167 -0.236 2.107
H19 -1.070 -1.424 1.378

Bonds of each atom but hydrogen, with their lengths:
O1: C2 1.193
C2: O1 1.193, O3 1.354, C11 1.523
O3: C2 1.354, C4 1.436
C4: O3 1.436, C5 1.522, H14 1.090, H15 1.084
C5: C4 1.522, O6 1.438, C11 1.518, H16 1.086
O6: C5 1.438, C7 1.343
C7: O6 1.343, F8 1.316, F9 1.340, F10 1.333
F8: C7 1.316
F9: C7 1.340
F10: C7 1.333
C11: C2 1.523, C5 1.518, C12 1.508, H17 1.094
C12: C11 1.508, Cl13 1.783, H18 1.084, H19 1.085
Cl13: C12 1.783

Double bond: O1=C2